Conformers of CN(c1nnc(Cl)o1)[C@H](/C=N/O)/N=C/[C@@H]1S[C@@H]1C(=O)O (computed, gas phase, atoms numbered as in the SMILES, hydrogens last, from a machine-learned potential, ±0.4 kJ/mol)

conformer	shape	ΔE (kJ/mol)
1	C1-N2-C3-N4 154°; C1-N2-C9-C10 63°; N2-C9-C10-N11 -136°; C10-N11-O12-H26 -180°; N2-C9-N13-C14 -130°	0.0
2	C1-N2-C3-N4 9°; C1-N2-C9-C10 -159°; N2-C9-C10-N11 -149°; C10-N11-O12-H26 -178°; N2-C9-N13-C14 -137°	5.8
3	C1-N2-C3-N4 -145°; C1-N2-C9-C10 -24°; N2-C9-C10-N11 115°; C10-N11-O12-H26 -179°; N2-C9-N13-C14 -111°; hydrogen bond O20-H···N13 1.98 Å	8.2
4	C1-N2-C3-N4 1°; C1-N2-C9-C10 -155°; N2-C9-C10-N11 -150°; C10-N11-O12-H26 -177°; N2-C9-N13-C14 -143°; hydrogen bond O20-H···N4 2.28 Å	8.6